Conformers of COc1ccc([C@H]2C(=O)NC(=O)[C@H]2Br)cc1 (computed, gas phase, atoms numbered as in the SMILES, hydrogens last, ±0.1 kcal/mol)

conformer	shape	relative energy (kcal/mol)
1	C1-O2-C3-C4 0°; C5-C6-C7-C8 -33°	0.00
2	C1-O2-C3-C4 0°; C5-C6-C7-C8 150°	0.11